## Computed conformers (gas phase, atoms numbered as in the SMILES, hydrogens last, from a machine-learned potential, ±0.004 eV)

### CO[C@]1(N(N)C#Cn2cccc2)CC[C@@H](OC(F)(F)F)O[C@H]1Br

conformer: shape, relative energy (eV)
1: C1-O2-C3-N4 63°; O2-C3-N4-N5 67°; C3-N4-N5-H27 110°; C14-C15-O16-C17 -152°; C15-O16-C17-F18 -57°; O2 on C3 axial; N4 on C3 equatorial; O16 on C15 axial; Br23 on C22 axial, 0.000
2: C1-O2-C3-N4 64°; O2-C3-N4-N5 -149°; C3-N4-N5-H27 144°; C14-C15-O16-C17 -153°; C15-O16-C17-F18 -57°; O2 on C3 axial; N4 on C3 equatorial; O16 on C15 axial; Br23 on C22 axial, 0.037
3: C1-O2-C3-N4 -56°; O2-C3-N4-N5 85°; C3-N4-N5-H27 127°; C14-C15-O16-C17 -146°; C15-O16-C17-F18 -175°, 0.196
4: C1-O2-C3-N4 62°; O2-C3-N4-N5 66°; C3-N4-N5-H27 109°; C14-C15-O16-C17 -148°; C15-O16-C17-F18 -55°, 0.293

### CO[C@]1(N(N)C#Cn2cccc2)CC[C@@H](OC(F)(F)F)O[C@@H]1Br

1: C1-O2-C3-N4 -55°; O2-C3-N4-N5 87°; C3-N4-N5-H27 -115°; C14-C15-O16-C17 -148°; C15-O16-C17-F18 -56°; O2 on C3 equatorial; N4 on C3 axial; O16 on C15 equatorial; Br23 on C22 axial, 0.000
2: C1-O2-C3-N4 -63°; O2-C3-N4-N5 -61°; C3-N4-N5-H27 -146°; C14-C15-O16-C17 -149°; C15-O16-C17-F18 -55°; O2 on C3 equatorial; N4 on C3 axial; O16 on C15 equatorial; Br23 on C22 axial, 0.007
3: C1-O2-C3-N4 66°; O2-C3-N4-N5 -158°; C3-N4-N5-H27 -97°; C14-C15-O16-C17 -148°; C15-O16-C17-F18 65°; O2 on C3 equatorial; N4 on C3 axial; O16 on C15 equatorial; Br23 on C22 axial, 0.096
4: C1-O2-C3-N4 -60°; O2-C3-N4-N5 175°; C3-N4-N5-H27 -134°; C14-C15-O16-C17 -174°; C15-O16-C17-F18 43°; O2 on C3 axial; N4 on C3 equatorial; O16 on C15 axial; Br23 on C22 equatorial, 0.120
5: C1-O2-C3-N4 -60°; O2-C3-N4-N5 175°; C3-N4-N5-H27 -134°; C14-C15-O16-C17 -150°; C15-O16-C17-F18 -178°; O2 on C3 axial; N4 on C3 equatorial; O16 on C15 axial; Br23 on C22 equatorial, 0.132

### CO[C@]1(N(c2nnno2)[C@@H](C)Cl)CCO[C@H]1C(=O)O

1: C1-O2-C3-N4 75°; O2-C3-N4-C5 -101°; C3-N4-C5-N6 0°; C3-N4-C10-C11 140°; O15-C16-C17-O18 -136°, 0.000
2: C1-O2-C3-N4 74°; O2-C3-N4-C5 -102°; C3-N4-C5-N6 1°; C3-N4-C10-C11 139°; O15-C16-C17-O18 50°, 0.041
3: C1-O2-C3-N4 58°; O2-C3-N4-C5 69°; C3-N4-C5-N6 164°; C3-N4-C10-C11 141°; O15-C16-C17-O18 -154°, 0.091
4: C1-O2-C3-N4 49°; O2-C3-N4-C5 69°; C3-N4-C5-N6 -22°; C3-N4-C10-C11 140°; O15-C16-C17-O18 -155°, 0.118
5: C1-O2-C3-N4 79°; O2-C3-N4-C5 -153°; C3-N4-C5-N6 160°; C3-N4-C10-C11 133°; O15-C16-C17-O18 -170°; hydrogen bond O19-H···O15 1.92 Å, 0.125

### CO[C@]1(N)[C@H](NC(C)=O)[C@@H](Cc2ncsn2)[C@H]1Oc1nn[nH]n1

1: C1-O2-C3-N4 -67°; O2-C3-N4-H27 -46°; C3-C5-N6-C7 -175°; C5-N6-C7-C8 -176°; C5-C10-C11-C12 173°, 0.000
2: C1-O2-C3-N4 -66°; O2-C3-N4-H27 79°; C3-C5-N6-C7 -174°; C5-N6-C7-C8 -176°; C5-C10-C11-C12 170°, 0.032
3: C1-O2-C3-N4 54°; O2-C3-N4-H27 62°; C3-C5-N6-C7 -178°; C5-N6-C7-C8 176°; C5-C10-C11-C12 -178°, 0.046
4: C1-O2-C3-N4 -54°; O2-C3-N4-H27 -66°; C3-C5-N6-C7 164°; C5-N6-C7-C8 178°; C5-C10-C11-C12 172°, 0.062
5: C1-O2-C3-N4 -57°; O2-C3-N4-H27 76°; C3-C5-N6-C7 171°; C5-N6-C7-C8 177°; C5-C10-C11-C12 -177°, 0.094